# Electron affinities of radicals (computed, gas phase, 298.15 K, machine-learned potential, ±2 kJ/mol)

| radical | anion | electron affinity (kJ/mol) |
| --- | --- | --- |
| CC(C)[CH]C(=O)NCC(C)(C)C | CC(C)[CH-]C(=O)NCC(C)(C)C | 142.6 |
| C[C](O)C(=O)OCBr | C[C-](O)C(=O)OCBr | 161.4 |
| CC(=O)N[CH]C(=O)Nc1cccc(F)c1 | CC(=O)N[CH-]C(=O)Nc1cccc(F)c1 | 189.6 |
| O=C(O)[C]1CCCCC1C(F)(F)F | O=C(O)[C-]1CCCCC1C(F)(F)F | 195.8 |
| CP(C)[C]1C(=O)NC(=O)C1[Si](C)(C)C | CP(C)[C-]1C(=O)NC(=O)C1[Si](C)(C)C | 221.4 |
| O=C([CH]c1ccccc1)c1cccc(CO)c1 | O=C([CH-]c1ccccc1)c1cccc(CO)c1 | 230.2 |
| [CH2]C(=O)NCC(=O)Nc1cccc(F)c1 | [CH2-]C(=O)NCC(=O)Nc1cccc(F)c1 | 233.6 |
| CP(C)C1[C]([Si](C)(C)C)C(=O)NC1=O | CP(C)C1C(=O)NC(=O)[C-]1[Si](C)(C)C | 242.0 |
| [O]Cc1cccc(C(=O)Cc2ccccc2)c1 | O=C(Cc1ccccc1)c1cccc(C[O-])c1 | 245.0 |
| CC(C)CC(=O)[N]CC(C)(C)C | CC(C)CC(=O)[N-]CC(C)(C)C | 266.1 |
| CC([O])C(=O)OCBr | CC([O-])C(=O)OCBr | 270.3 |
| CN(C)c1cccc(S(=O)(=O)[N]CO)c1 | CN(C)c1cccc(S(=O)(=O)[N-]CO)c1 | 328.1 |
| CC(=O)NCC(=O)[N]c1cccc(F)c1 | CC(=O)NCC(=O)[N-]c1cccc(F)c1 | 330.2 |
| CC(=O)[N]CC(=O)Nc1cccc(F)c1 | CC(=O)[N-]CC(=O)Nc1cccc(F)c1 | 347.8 |
| C[Si](C)(C)CSC1=NN=C(C(F)(F)F)[N]1 | C[Si](C)(C)CSc1nnc(C(F)(F)F)[n-]1 | 355.9 |
| [O]C(=O)C1CCCCC1C(F)(F)F | O=C([O-])C1CCCCC1C(F)(F)F | 365.7 |
| CP(C)C1C(=O)[N]C(=O)C1[Si](C)(C)C | CP(C)C1C(=O)[N-]C(=O)C1[Si](C)(C)C | 384.6 |
| CC(=CC(N)=O)C([O])=O | CC(=CC(N)=O)C(=O)[O-] | 398.3 |